## Reaction thermochemistry, computed (gas phase, 298.15 K, ±0.4 to 0.9 kcal/mol)

| reaction | heat of reaction (kcal/mol) | Gibbs energy of reaction (kcal/mol) |
| --- | --- | --- |
| COC(=O)C=C(C)c1ccc(Cl)cc1 + [H][H] = COC(=O)CC(C)c1ccc(Cl)cc1 | -25.9 | -16.8 |
| COC(=O)C=C(C)c1ccc(Cl)cc1 + BrBr = COC(=O)C(Br)C(C)(Br)c1ccc(Cl)cc1 | -20.2 | -7.4 |
| COC(=O)C=C(C)c1ccc(Cl)cc1 + ClCl = COC(=O)C=C(C)c1ccc(Cl)cc1Cl + Cl | -26.9 | -26.4 |
| COC(=O)C=C(C)c1ccc(Cl)cc1 + C=CC=C = COC(=O)C1CC=CCC1(C)c1ccc(Cl)cc1 | -35.2 | -18.9 |
| COC(=O)C=C(C)c1ccc(Cl)cc1 + Cl = COC(=O)CC(C)(Cl)c1ccc(Cl)cc1 | -10.9 | 0.9 |
| COC(=O)C=C(C)c1ccc(Cl)cc1 + ClCl = COC(=O)C=C(C)c1ccc(Cl)c(Cl)c1 + Cl | -27.1 | -26.3 |
| COC(=O)C=C(C)c1ccc(Cl)cc1 + O = COC(=O)C(O)C(C)c1ccc(Cl)cc1 | -8.2 | 4.0 |
| COC(=O)C=C(C)c1ccc(Cl)cc1 + C = C=C(C)c1ccc(Cl)cc1 + COC(C)=O | 4.1 | 1.3 |
| O=CCC(CC1CC1)C1CC1 + [H][H] = CC(C)CC(CC=O)C1CC1 | -36.3 | -28.6 |
| O=CCC(CC1CC1)C1CC1 + [H][H] = OCCC(CC1CC1)C1CC1 | -15.2 | -6.8 |
| O=CCC(CC1CC1)C1CC1 + NO = ON=CCC(CC1CC1)C1CC1 + O | -12.1 | -10.3 |
| O=CCC(CC1CC1)C1CC1 + CO = COC(O)CC(CC1CC1)C1CC1 | -10.9 | 2.2 |
| O=CCC(CC1CC1)C1CC1 + CN = CN=CCC(CC1CC1)C1CC1 + O | -4.1 | -2.7 |
| O=CCC(CC1CC1)C1CC1 + C#N = N#CC(O)CC(CC1CC1)C1CC1 | -12.8 | -1.5 |
| O=CCC(CC1CC1)C1CC1 + C = C=O + CCC(CC1CC1)C1CC1 | 12.3 | 10.9 |
| O=CCC(CC1CC1)C1CC1 + ClCl = O=CCC(Cl)(CC1CC1)C1CC1 + Cl | -31.0 | -30.0 |
| CC#CBr + ClCl = ClCC#CBr + Cl | -23.3 | -23.8 |
| CC#CBr + C = C#CBr + CC | 7.8 | 7.8 |
| CC#CBr + [H][H] = CC=CBr | -47.3 | -39.2 |
| CC#CBr + Cl = CC#CCl + Br | 1.7 | 1.8 |
| BrC1CC1C1CO1 + [H][H] = BrCCCC1CO1 | -37.1 | -29.5 |
| BrC1CC1C1CO1 = C1=CC1C1CO1 + Br | 40.2 | 28.9 |
| BrC1CC1C1CO1 + N = NC1CC1C1CO1 + Br | 2.0 | 2.7 |
| BrC1CC1C1CO1 + ClCl = ClC1OC1C1CC1Br + Cl | -30.3 | -29.9 |
| BrC1CC1C1CO1 = C1=C(C2CO2)C1 + Br | 39.8 | 28.4 |
| BrC1CC1C1CO1 + O = OCC(O)C1CC1Br | -22.9 | -12.1 |
| BrC1CC1C1CO1 + ClCl = ClC1(Br)CC1C1CO1 + Cl | -24.4 | -23.7 |
| BrC1CC1C1CO1 + Cl = ClC1CC1C1CO1 + Br | 1.7 | 1.7 |
| O=[N+]([O-])c1ccc2ccc(F)cc2n1 + O[N+](=O)[O-] = O=[N+]([O-])c1ccc2ccc(F)c([N+](=O)[O-])c2n1 + O | -17.9 | -16.9 |
| O=[N+]([O-])c1ccc2ccc(F)cc2n1 + ClCl = O=[N+]([O-])c1cc(Cl)c2ccc(F)cc2n1 + Cl | -28.1 | -27.6 |
| O=[N+]([O-])c1ccc2ccc(F)cc2n1 + O[N+](=O)[O-] = O=[N+]([O-])c1ccc2c([N+](=O)[O-])cc(F)cc2n1 + O | -23.6 | -22.2 |
| O=[N+]([O-])c1ccc2ccc(F)cc2n1 + ClCl = O=[N+]([O-])c1ccc2cc(Cl)c(F)cc2n1 + Cl | -25.9 | -25.4 |
| O=[N+]([O-])c1ccc2ccc(F)cc2n1 + 3 [H][H] = Nc1ccc2ccc(F)cc2n1 + 2 O | -119.3 | -115.9 |
| COCC(C)C(N)=O + ClCl = CC(COCCl)C(N)=O + Cl | -31.6 | -31.4 |
| COCC(C)C(N)=O + O = COCC(C)C(=O)O + N | 2.4 | 2.1 |
| COCC(C)C(N)=O + C = CCC(N)=O + CCOC | 5.2 | 1.8 |
| COCC(C)C(N)=O + ClCl = COC(Cl)C(C)C(N)=O + Cl | -33.4 | -33.0 |
| COCC(C)C(N)=O + C = CC + COCCC(N)=O | 4.0 | 2.9 |
| NC1CC2CCCC1C2 + ClCl = NC1CC2CC(Cl)CC1C2 + Cl | -32.2 | -31.7 |
| NC1CC2CCCC1C2 + ClCl = NC1CC2CCCC1C2Cl + Cl | -32.0 | -31.3 |